# Geometry and vibrations (computed, isolated molecules, Å, at the energy minimum)

## O=C/N=C/C=C/CF, C5H6FNO

14
C5H6FNO
F 2.688 -2.422 0.462
H -0.390 0.777 -1.436
O -2.418 2.397 -1.731
C -1.766 2.742 -0.778
C 1.353 -2.252 0.801
C 0.767 -1.161 -0.024
H -0.054 -0.023 1.560
H 1.298 -2.020 1.863
H 0.849 -3.199 0.610
C -0.518 0.880 -0.356
H -1.624 3.796 -0.509
N -1.170 1.861 0.143
H 0.902 -1.242 -1.097
C 0.083 -0.133 0.492

Harmonic vibrations (cm^-1): 56, 76, 108, 148, 205, 272, 309, 390, 488, 527, 748, 828, 990, 1002, 1011, 1038, 1047, 1065, 1143, 1204, 1251, 1298, 1320, 1380, 1406, 1421, 1513, 1662, 1708, 1753, 3031, 3057, 3067, 3114, 3164, 3183
Zero-point energy: 65.7 kcal/mol
Entropy at 298.15 K (vibrations below 60 cm^-1 counted as 60): 384.7 J/(mol K)
Rotational constants (GHz): 10.621, 0.609, 0.596

## OOC/C=C/OC(F)(F)F, C4H5F3O3

15
C4H5F3O3
C 0.251 -0.261 1.006
H -0.021 2.590 1.067
F -0.749 -2.017 -2.403
F -2.831 -1.800 -1.893
O -1.369 -1.027 -0.511
F -1.676 -0.087 -2.504
H 2.168 0.498 0.416
H 0.426 -0.126 -1.110
C 1.554 0.397 1.312
H -0.381 -0.581 1.823
O 1.392 1.675 1.917
C -0.149 -0.432 -0.247
O 0.925 2.565 0.877
C -1.649 -1.229 -1.814
H 2.110 -0.163 2.063

Harmonic vibrations (cm^-1): 18, 53, 71, 119, 164, 221, 243, 310, 346, 408, 443, 484, 567, 626, 638, 702, 824, 856, 904, 945, 979, 1035, 1131, 1174, 1214, 1253, 1290, 1306, 1330, 1371, 1375, 1395, 1483, 1738, 3054, 3112, 3192, 3211, 3772
Zero-point energy: 62.0 kcal/mol
Entropy at 298.15 K (vibrations below 60 cm^-1 counted as 60): 424.8 J/(mol K)
Rotational constants (GHz): 3.208, 0.528, 0.504

## CC(C)c1cc2cccc(-c3ccccc3)c2[nH]1, C17H17N

35
C17H17N
C 1.602 0.129 -0.892
H 0.136 2.286 -0.162
C 2.913 -0.326 -0.970
H 3.587 0.148 -1.671
H -2.043 0.327 3.338
N -0.549 -0.308 0.334
C 1.236 -1.551 0.882
C 0.116 -1.967 1.675
C 1.386 1.229 -3.124
H -1.150 0.331 -0.153
H 1.145 2.242 -4.996
H -1.995 -2.216 3.669
C 0.781 -0.506 0.049
C -2.686 0.173 2.471
C -0.139 3.283 -2.042
C -2.364 -1.171 1.814
H -0.215 4.076 -4.037
H 2.943 -2.766 1.412
C 0.918 2.253 -3.939
H 4.423 -1.664 -0.235
H -2.414 -3.280 2.323
H -3.663 -2.308 3.106
C -2.623 -2.316 2.783
H 0.107 -2.744 2.419
C 3.391 -1.357 -0.145
H 1.967 0.421 -3.547
C 0.332 2.260 -1.226
C 1.099 1.216 -1.756
H -0.721 4.086 -1.612
H -2.529 1.007 1.787
C -0.955 -1.196 1.311
C 2.567 -1.973 0.781
C 0.152 3.282 -3.401
H -3.029 -1.296 0.952
H -3.724 0.198 2.802

Harmonic vibrations (cm^-1): 33, 50, 68, 86, 94, 158, 214, 219, 241, 247, 275, 293, 313, 331, 398, 412, 420, 446, 488, 513, 560, 574, 610, 620, 634, 639, 691, 716, 726, 757, 767, 786, 819, 862, 867, 900, 908, 933, 938, 948, 972, 978, 993, 995, 1007, 1017, 1049, 1074, 1098, 1099, 1126, 1142, 1159, 1172, 1197, 1200, 1206, 1227, 1294, 1308, 1321, 1339, 1344, 1348, 1365, 1396, 1408, 1422, 1440, 1464, 1486, 1494, 1499, 1509, 1516, 1523, 1543, 1602, 1622, 1639, 1652, 1658, 3007, 3033, 3038, 3111, 3112, 3116, 3123, 3171, 3176, 3180, 3186, 3189, 3196, 3202, 3208, 3256, 3668
Zero-point energy: 185.0 kcal/mol
Entropy at 298.15 K (vibrations below 60 cm^-1 counted as 60): 517.6 J/(mol K)
Rotational constants (GHz): 0.641, 0.292, 0.211

## C=Cc1cccc(/C=C/C#N)c1, C11H9N

21
C11H9N
C -0.463 2.208 2.186
H 0.883 -1.945 -2.291
H 2.531 1.485 -0.346
N -0.366 4.179 3.856
C 1.824 -0.248 -1.402
H -1.314 -0.008 0.820
H -2.378 -3.756 -1.643
C -0.428 -0.066 0.200
C -0.346 -1.089 -0.740
H 2.702 -0.318 -2.030
C 0.799 -1.167 -1.547
C 1.729 0.767 -0.455
C -1.461 -2.039 -0.851
C 0.546 1.955 1.336
H 1.411 2.607 1.366
C -1.506 -3.119 -1.635
H -1.360 1.607 2.219
C 0.600 0.871 0.357
H -2.316 -1.821 -0.221
H -0.687 -3.401 -2.282
C -0.401 3.298 3.103

Harmonic vibrations (cm^-1): 24, 40, 86, 87, 191, 204, 248, 259, 387, 419, 434, 452, 504, 540, 574, 633, 676, 717, 761, 803, 846, 904, 925, 930, 959, 990, 997, 1014, 1015, 1020, 1045, 1120, 1191, 1193, 1256, 1306, 1318, 1335, 1348, 1357, 1444, 1481, 1525, 1626, 1647, 1675, 1683, 2270, 3153, 3162, 3169, 3176, 3182, 3195, 3202, 3209, 3249
Zero-point energy: 103.2 kcal/mol
Entropy at 298.15 K (vibrations below 60 cm^-1 counted as 60): 438.0 J/(mol K)
Rotational constants (GHz): 2.198, 0.430, 0.360

## C=Cc1cccc(/C=C\C#N)c1, C11H9N

21
C11H9N
C -1.021 2.113 0.714
C -1.024 -1.813 -0.917
C -2.157 0.230 -0.355
C 2.626 -1.750 -0.173
H 1.217 -3.180 -0.740
H 1.102 0.348 0.572
C 0.174 -1.313 -0.399
H 3.449 -2.445 -0.236
C -0.968 0.758 0.166
C 0.186 -0.028 0.147
C 1.380 -2.150 -0.444
H -2.021 2.520 0.809
C -2.183 -1.046 -0.895
H -3.058 0.829 -0.333
N 2.507 2.427 0.998
H -3.103 -1.445 -1.296
H -1.043 -2.809 -1.338
H 2.862 -0.732 0.108
C -0.026 2.935 1.097
C 1.368 2.638 1.035
H -0.268 3.916 1.479

Harmonic vibrations (cm^-1): 19, 59, 98, 148, 167, 214, 283, 313, 399, 415, 448, 468, 516, 560, 588, 677, 716, 721, 750, 760, 821, 902, 919, 928, 944, 984, 991, 998, 1015, 1017, 1080, 1118, 1172, 1191, 1240, 1264, 1315, 1340, 1361, 1439, 1464, 1480, 1517, 1620, 1650, 1662, 1682, 2265, 3151, 3159, 3164, 3177, 3183, 3204, 3205, 3233, 3246
Zero-point energy: 103.5 kcal/mol
Entropy at 298.15 K (vibrations below 60 cm^-1 counted as 60): 428.4 J/(mol K)
Rotational constants (GHz): 1.226, 0.817, 0.492

## C#C[C@@H]1COC(=O)[C@H]1[S@](C)=O, C7H8O3S

19
C7H8O3S
O 1.734 0.779 1.886
C -0.545 1.493 -1.336
C -0.758 1.027 0.112
H -1.401 2.019 -1.743
C -2.165 0.762 0.400
S 1.793 0.111 0.568
H -0.321 -1.026 0.813
C 0.049 -0.271 0.124
H 0.352 2.105 -1.426
H -0.359 1.743 0.831
H 1.701 -1.970 1.687
H 2.057 -2.166 -0.065
C -3.326 0.523 0.615
H -4.349 0.318 0.811
O 0.287 -1.818 -1.744
C 2.268 -1.595 0.837
H 3.331 -1.597 1.060
C 0.009 -0.734 -1.320
O -0.357 0.297 -2.109

Harmonic vibrations (cm^-1): 59, 62, 112, 129, 157, 210, 230, 249, 269, 334, 363, 426, 474, 548, 618, 662, 666, 688, 704, 768, 837, 852, 892, 963, 967, 1000, 1033, 1087, 1107, 1121, 1178, 1195, 1230, 1262, 1289, 1338, 1374, 1405, 1459, 1472, 1525, 1835, 2180, 3043, 3074, 3083, 3128, 3153, 3162, 3164, 3461
Zero-point energy: 88.1 kcal/mol
Entropy at 298.15 K (vibrations below 60 cm^-1 counted as 60): 437.3 J/(mol K)
Rotational constants (GHz): 1.361, 0.819, 0.657